# Vibrations (calculated, isolated molecules, harmonic)

## NC(=O)[C@@]1(C(F)F)C[C@@H]2CCC[C@H]3SCC[C@@]23O1, C12H17F2NO2S

Vibrational wavenumbers, cm⁻¹: 47, 61, 71, 84, 105, 127, 143, 176, 202, 227, 277, 296, 302, 334, 347, 378, 404, 415, 439, 453, 466, 520, 546, 555, 580, 609, 615, 642, 696, 708, 734, 774, 786, 822, 840, 876, 886, 917, 941, 945, 985, 993, 1019, 1047, 1049, 1062, 1095, 1099, 1104, 1116, 1125, 1145, 1155, 1166, 1188, 1202, 1213, 1223, 1234, 1256, 1280, 1293, 1309, 1315, 1335, 1366, 1369, 1373, 1378, 1385, 1392, 1404, 1406, 1414, 1477, 1491, 1495, 1497, 1504, 1509, 1599, 1767, 3021, 3033, 3034, 3038, 3050, 3074, 3076, 3078, 3082, 3088, 3097, 3101, 3119, 3134, 3141, 3592, 3732
Zero-point energy: 758 kJ/mol
Entropy at 298.15 K (vibrations below 60 cm^-1 counted as 60): 533.6 J/(mol K)
Rotational constants (GHz): 0.571, 0.326, 0.301

## NC(=O)[C@@]1(C(F)F)C[C@@H]2CCC[C@H]3SCC[C@]23O1, C12H17F2NO2S

Vibrational wavenumbers, cm⁻¹: 60, 73, 86, 88, 103, 129, 161, 178, 206, 219, 250, 280, 304, 328, 338, 383, 407, 418, 444, 466, 519, 536, 541, 565, 585, 594, 625, 637, 683, 695, 757, 761, 769, 813, 824, 852, 860, 921, 948, 959, 963, 995, 1014, 1030, 1034, 1083, 1090, 1103, 1112, 1122, 1145, 1149, 1161, 1180, 1186, 1196, 1209, 1237, 1252, 1262, 1268, 1295, 1301, 1314, 1318, 1345, 1356, 1360, 1386, 1390, 1404, 1414, 1428, 1486, 1489, 1500, 1508, 1511, 1513, 1522, 1598, 1766, 2992, 3014, 3045, 3051, 3057, 3070, 3079, 3087, 3089, 3101, 3111, 3119, 3143, 3145, 3160, 3582, 3726
Zero-point energy: 759 kJ/mol
Entropy at 298.15 K (vibrations below 60 cm^-1 counted as 60): 530.1 J/(mol K)
Rotational constants (GHz): 0.553, 0.352, 0.291

## NC(=O)[C@@]1(C(F)F)CC[C@H]1[N+](=O)[O-], C6H8F2N2O3

Vibrational wavenumbers, cm⁻¹: 47, 83, 86, 102, 147, 186, 212, 245, 260, 327, 362, 372, 390, 426, 514, 569, 572, 603, 632, 735, 743, 761, 791, 838, 893, 948, 979, 1053, 1069, 1079, 1117, 1128, 1159, 1186, 1227, 1246, 1260, 1275, 1313, 1365, 1384, 1404, 1419, 1425, 1484, 1501, 1616, 1636, 1763, 3094, 3112, 3116, 3121, 3158, 3183, 3599, 3734
Zero-point energy: 407 kJ/mol
Entropy at 298.15 K (vibrations below 60 cm^-1 counted as 60): 453.7 J/(mol K)
Rotational constants (GHz): 1.145, 0.707, 0.620

## NC(=O)C1(C(N)=O)CCC[C@@H](NC(=O)c2ccc(Br)nc2)O1, C13H15BrN4O4

Vibrational wavenumbers, cm⁻¹: 18, 24, 29, 43, 58, 66, 86, 100, 129, 182, 188, 212, 230, 244, 271, 281, 291, 298, 351, 371, 387, 403, 412, 424, 440, 464, 467, 501, 507, 558, 570, 608, 633, 647, 654, 667, 686, 714, 727, 750, 762, 776, 781, 837, 857, 861, 895, 930, 963, 979, 996, 999, 1035, 1048, 1078, 1101, 1108, 1109, 1127, 1139, 1161, 1168, 1178, 1198, 1223, 1245, 1266, 1292, 1302, 1325, 1351, 1366, 1379, 1384, 1398, 1408, 1413, 1421, 1487, 1499, 1500, 1515, 1558, 1598, 1601, 1612, 1631, 1734, 1743, 1752, 3046, 3054, 3063, 3102, 3107, 3118, 3125, 3180, 3207, 3226, 3510, 3591, 3594, 3694, 3737
Zero-point energy: 754 kJ/mol
Entropy at 298.15 K (vibrations below 60 cm^-1 counted as 60): 623.8 J/(mol K)
Rotational constants (GHz): 0.511, 0.087, 0.082